**Calculated geometry of O=Cc1cncs1, C4H3NOS (gas phase, Å, at the energy minimum)**

10
O=Cc1cncs1
H -0.0540 -0.9406 -1.7596
H 2.2563 -1.1721 1.6924
C -1.4764 1.1616 -0.4062
C 1.4833 -0.8187 1.0279
N 1.2911 -1.3123 -0.1669
C 0.2484 -0.6620 -0.7616
O -1.9698 2.0088 0.3045
C -0.3483 0.3226 -0.0169
S 0.4304 0.4468 1.5070
H -1.8609 0.9661 -1.4207

Rotational constants (GHz): 5.278, 1.901, 1.398